## Geometry of C=C[C@@H]([SiH3])OC(=O)C[N+](=O)[O-], C5H9NO4Si (computed, gas phase, Å, at the energy minimum)

Rotational constants (GHz): 1.295, 0.625, 0.591

20
C=C[C@@H]([SiH3])OC(=O)C[N+](=O)[O-] C5H9NO4Si
H -0.946 -1.819 -0.036
C -1.354 -1.634 0.948
H -2.044 -2.361 1.349
C -0.082 0.514 1.207
H 1.260 0.490 3.586
H 2.413 1.562 1.754
H -1.455 -0.393 2.637
H -0.541 1.496 1.342
C -0.546 0.977 -1.062
O -1.449 1.717 -0.794
H 2.222 -0.852 1.816
O 0.254 0.356 -0.193
N 0.620 -0.583 -2.608
C -0.139 0.693 -2.494
H 0.500 1.490 -2.858
C -1.034 -0.549 1.650
H -1.034 0.596 -3.098
Si 1.565 0.423 2.145
O 1.814 -0.514 -2.840
O -0.022 -1.609 -2.452